Binding of pairs of molecules (computed, isolated molecules, best geometry found, against the relaxed molecules far apart, ±0.4 kJ/mol)

pair	binding energy (kJ/mol)	closest contact
acetylene (C#C) with chloroform (ClC(Cl)Cl)	12	C···H 2.62 Å

9
C#C and ClC(Cl)Cl, binding energy 12 kJ/mol
C 1.18 1.54 -1.16
C 1.74 0.87 -0.33
H 0.69 2.13 -1.90
H 2.23 0.28 0.40
Cl 0.07 -1.90 1.37
C -1.12 -0.91 0.52
Cl -1.90 0.22 1.62
Cl -2.30 -1.91 -0.30
H -0.58 -0.33 -0.22